**Computed geometry and vibrations (isolated molecules, Å, at the energy minimum)**

C1CN[C@@H]2NCO[C@@H]3NC[C@@]23C1, C8H15N3O

27
C8H15N3O
C 1.882 0.283 1.155
C 0.899 1.053 2.030
N -0.181 1.706 1.288
C -0.798 0.870 0.276
N -1.693 -0.104 0.942
C -2.277 -1.143 0.125
O -1.381 -1.879 -0.746
C -0.743 -0.853 -1.443
N 0.353 -1.034 -2.387
C 0.816 0.335 -1.952
C 0.138 0.031 -0.591
C 1.132 -0.725 0.290
H 2.427 0.985 0.517
H 2.619 -0.221 1.782
H 1.406 1.822 2.611
H 0.453 0.367 2.756
H 0.173 2.540 0.841
H -1.418 1.513 -0.353
H -1.214 -0.510 1.732
H -3.042 -0.690 -0.511
H -2.731 -1.883 0.776
H -1.532 -0.227 -1.902
H 0.063 -1.098 -3.355
H 1.897 0.463 -1.961
H 0.332 1.144 -2.507
H 0.611 -1.444 0.925
H 1.809 -1.304 -0.337

Harmonic vibrations (cm^-1): 146, 174, 193, 248, 270, 311, 368, 390, 424, 474, 483, 502, 560, 604, 658, 703, 706, 724, 780, 858, 889, 898, 922, 935, 941, 974, 978, 999, 1022, 1057, 1072, 1120, 1126, 1134, 1159, 1180, 1192, 1203, 1231, 1240, 1251, 1279, 1304, 1322, 1339, 1358, 1362, 1377, 1384, 1387, 1410, 1416, 1469, 1483, 1493, 1498, 1505, 1508, 1520, 1524, 2875, 3013, 3022, 3023, 3024, 3039, 3053, 3077, 3094, 3108, 3111, 3153, 3515, 3543, 3568
Zero-point energy: 636 kJ/mol
Entropy at 298.15 K (vibrations below 60 cm^-1 counted as 60): 389.2 J/(mol K)
Rotational constants (GHz): 1.440, 0.992, 0.746

C1CN[C@@H]2NCO[C@@H]3NC[C@]23C1, C8H15N3O

27
C8H15N3O
C 1.242 0.352 -1.997
C 2.326 0.085 -0.959
N 1.760 -0.690 0.143
C 0.718 0.085 0.802
N 0.365 -0.486 2.097
C -1.055 -0.491 2.383
O -1.736 0.661 1.892
C -1.781 0.621 0.484
N -2.446 -0.581 -0.034
C -1.173 -1.102 -0.600
C -0.446 0.192 -0.168
C 0.018 1.014 -1.360
H 1.641 0.979 -2.795
H 0.948 -0.600 -2.442
H 2.733 1.048 -0.613
H 3.143 -0.481 -1.403
H 2.470 -0.939 0.819
H 1.070 1.120 0.963
H 0.834 0.050 2.813
H -1.194 -0.498 3.460
H -1.525 -1.374 1.956
H -2.205 1.574 0.170
H -3.170 -0.394 -0.711
H -0.838 -2.013 -0.106
H -1.181 -1.263 -1.678
H 0.271 2.024 -1.026
H -0.790 1.107 -2.090

Harmonic vibrations (cm^-1): 108, 143, 204, 220, 292, 327, 350, 385, 387, 431, 492, 541, 562, 573, 636, 685, 714, 792, 839, 870, 881, 899, 914, 933, 957, 990, 996, 1011, 1015, 1056, 1069, 1095, 1137, 1142, 1152, 1156, 1192, 1213, 1224, 1235, 1263, 1296, 1303, 1320, 1348, 1360, 1364, 1371, 1378, 1380, 1407, 1411, 1429, 1466, 1486, 1494, 1509, 1519, 1527, 1542, 2882, 2933, 3017, 3042, 3053, 3063, 3086, 3088, 3090, 3094, 3106, 3148, 3529, 3551, 3579
Zero-point energy: 636 kJ/mol
Entropy at 298.15 K (vibrations below 60 cm^-1 counted as 60): 393.6 J/(mol K)
Rotational constants (GHz): 1.644, 0.916, 0.712

C=C[C@@H](S/C=C\[Si](C)(C)C)N(C)C, C10H21NSSi

34
C10H21NSSi
C -2.074 -0.656 -3.658
C -2.140 0.099 -2.563
C -1.033 0.984 -2.067
S -0.972 0.959 -0.204
C -1.053 -0.757 0.152
C -0.593 -1.308 1.286
Si 0.357 -0.466 2.658
C 0.665 -1.757 3.973
C 1.989 0.162 1.995
C -0.617 0.952 3.388
N 0.222 0.790 -2.738
C 0.923 -0.431 -2.369
C 1.103 1.936 -2.592
H -2.927 -1.239 -3.975
H -1.178 -0.690 -4.260
H -3.052 0.135 -1.979
H -1.336 2.020 -2.238
H -1.556 -1.349 -0.606
H -0.786 -2.374 1.384
H -0.274 -2.139 4.376
H 1.223 -2.602 3.569
H 1.240 -1.344 4.804
H 1.828 0.859 1.171
H 2.604 -0.661 1.628
H 2.549 0.681 2.774
H -0.083 1.383 4.237
H -1.593 0.616 3.739
H -0.778 1.742 2.655
H 0.254 -1.285 -2.432
H 1.747 -0.583 -3.064
H 1.328 -0.381 -1.351
H 0.601 2.835 -2.945
H 1.416 2.090 -1.550
H 1.993 1.778 -3.199

Harmonic vibrations (cm^-1): 22, 35, 57, 92, 96, 125, 145, 156, 165, 168, 170, 181, 199, 213, 220, 230, 237, 254, 283, 303, 378, 408, 418, 467, 530, 564, 597, 624, 670, 676, 678, 702, 706, 744, 769, 775, 808, 856, 864, 868, 884, 953, 976, 979, 1028, 1042, 1071, 1120, 1138, 1176, 1186, 1216, 1244, 1281, 1287, 1293, 1314, 1330, 1350, 1386, 1438, 1442, 1456, 1461, 1462, 1467, 1471, 1472, 1478, 1491, 1505, 1508, 1524, 1578, 1683, 2967, 2986, 3025, 3026, 3026, 3048, 3080, 3087, 3106, 3107, 3109, 3109, 3111, 3115, 3117, 3126, 3139, 3142, 3154, 3170, 3252
Zero-point energy: 761 kJ/mol
Entropy at 298.15 K (vibrations below 60 cm^-1 counted as 60): 574.7 J/(mol K)
Rotational constants (GHz): 1.100, 0.319, 0.300

CC(=O)NC[C@@H](F)CN, C5H11FN2O

20
C5H11FN2O
C 1.937 -2.058 0.631
C 0.867 -1.019 0.849
O -0.190 -1.291 1.400
N 1.169 0.233 0.428
C 0.245 1.338 0.558
C -0.545 1.596 -0.708
F 0.370 1.888 -1.725
C -1.401 0.431 -1.160
N -2.399 0.151 -0.136
H 2.706 -1.737 -0.067
H 2.401 -2.278 1.591
H 1.469 -2.969 0.269
H 2.001 0.369 -0.115
H -0.442 1.112 1.370
H 0.806 2.236 0.814
H -1.171 2.477 -0.565
H -0.749 -0.416 -1.396
H -1.899 0.727 -2.082
H -3.182 -0.345 -0.535
H -1.993 -0.445 0.577

Harmonic vibrations (cm^-1): 55, 68, 86, 126, 165, 230, 260, 306, 337, 393, 432, 467, 482, 603, 632, 694, 828, 845, 906, 969, 998, 1020, 1060, 1083, 1097, 1125, 1184, 1194, 1277, 1304, 1322, 1360, 1396, 1400, 1410, 1444, 1476, 1479, 1497, 1512, 1568, 1674, 1738, 3006, 3058, 3073, 3085, 3101, 3138, 3141, 3157, 3494, 3598, 3663
Zero-point energy: 449 kJ/mol
Entropy at 298.15 K (vibrations below 60 cm^-1 counted as 60): 417.4 J/(mol K)
Rotational constants (GHz): 2.228, 1.166, 0.912

CCCN(C)C(=O)CF, C6H12FNO

21
C6H12FNO
C -2.972 0.331 -0.879
C -1.452 0.383 -0.878
C -0.873 -0.329 0.336
N 0.582 -0.310 0.358
C 1.267 -1.368 -0.360
C 1.188 0.740 0.954
O 0.575 1.700 1.401
C 2.704 0.734 1.060
F 3.210 -0.501 1.433
H -3.384 0.840 -1.748
H -3.329 -0.700 -0.895
H -3.375 0.810 0.012
H -1.107 1.418 -0.859
H -1.060 -0.074 -1.789
H -1.189 -1.374 0.353
H -1.227 0.152 1.246
H 0.704 -1.594 -1.264
H 2.265 -1.061 -0.652
H 1.347 -2.273 0.242
H 2.969 1.461 1.821
H 3.157 1.015 0.108

Harmonic vibrations (cm^-1): 63, 67, 94, 110, 134, 154, 235, 236, 289, 303, 396, 441, 507, 575, 697, 753, 770, 884, 907, 1015, 1036, 1067, 1079, 1118, 1136, 1153, 1213, 1259, 1273, 1318, 1336, 1356, 1395, 1416, 1419, 1465, 1478, 1492, 1500, 1505, 1508, 1510, 1516, 1546, 1718, 3035, 3037, 3043, 3047, 3062, 3085, 3108, 3110, 3122, 3124, 3156, 3167
Zero-point energy: 476 kJ/mol
Entropy at 298.15 K (vibrations below 60 cm^-1 counted as 60): 428.2 J/(mol K)
Rotational constants (GHz): 3.325, 0.861, 0.730